## Tautomeric equilibria (calculated, isolated molecules, 298.15 K, ±0.5 kcal/mol)

{"tautomer_a": "C=CSC(C=C)NC(C)=O", "tautomer_b": "C=CSC(C=C)N=C(C)O", "delta_h_a_to_b_kcal_per_mol": 11.8, "delta_g_a_to_b_kcal_per_mol": 12.9}
{"tautomer_a": "C=CSC(C=C)NC(C)=O", "tautomer_b": "C=CSC(C=C)NC(=C)O", "delta_h_a_to_b_kcal_per_mol": 26.3, "delta_g_a_to_b_kcal_per_mol": 26.6}
{"tautomer_a": "C#CC=CC(=C)CC(=O)O", "tautomer_b": "C#CC=CC(=C)C=C(O)O", "delta_h_a_to_b_kcal_per_mol": 20.7, "delta_g_a_to_b_kcal_per_mol": 20.6}
{"tautomer_a": "C#CCC(=C)C=CS", "tautomer_b": "C#CCC(=C)CC=S", "delta_h_a_to_b_kcal_per_mol": 4.8, "delta_g_a_to_b_kcal_per_mol": 4.6}
{"tautomer_a": "C=C(C#CC)C=CN", "tautomer_b": "C=C(C#CC)CC=N", "delta_h_a_to_b_kcal_per_mol": 3.2, "delta_g_a_to_b_kcal_per_mol": 2.8}
{"tautomer_a": "C=C(C)C(=C)C=CC(N)=O", "tautomer_b": "C=C(C)C(=C)C=CC(=N)O", "delta_h_a_to_b_kcal_per_mol": 10.9, "delta_g_a_to_b_kcal_per_mol": 11.8}
{"tautomer_a": "C=C(C)C(=C)C=CNC(C)=O", "tautomer_b": "C=C(C)C(C)=CC=NC(C)=O", "delta_h_a_to_b_kcal_per_mol": 3.6, "delta_g_a_to_b_kcal_per_mol": 3.5}
{"tautomer_a": "C=C(C)C(=C)C=CNC(C)=O", "tautomer_b": "C=C(C)C(=C)CC=NC(C)=O", "delta_h_a_to_b_kcal_per_mol": 8.5, "delta_g_a_to_b_kcal_per_mol": 8.6}
{"tautomer_a": "C=C(C)C(=C)C=CNC(C)=O", "tautomer_b": "C=C(O)N=CCC(=C)C(=C)C", "delta_h_a_to_b_kcal_per_mol": 23.7, "delta_g_a_to_b_kcal_per_mol": 24.6}
{"tautomer_a": "C=C(C)C(=C)C=CNC(C)=O", "tautomer_b": "C=C(O)N=CC=C(C)C(=C)C", "delta_h_a_to_b_kcal_per_mol": 18.2, "delta_g_a_to_b_kcal_per_mol": 18.8}